Reaction thermochemistry, calculated (gas phase, 298.15 K, ±0.03 eV):

| reaction | type | reaction enthalpy (eV) |
| --- | --- | --- |
| COc1c(C2CC2)cccc1[N+](=O)[O-] + chlorine, ClCl → COc1c([N+](=O)[O-])cccc1C1(Cl)CC1 + hydrogen chloride, Cl | chlorination of a saturated carbon | -1.209 |
| COc1c(C2CC2)cccc1[N+](=O)[O-] + hydrogen, [H][H] → CCCc1cccc([N+](=O)[O-])c1OC | opening of the three-membered ring with hydrogen | -1.556 |
| COc1c(C2CC2)cccc1[N+](=O)[O-] + nitric acid, O[N+](=O)[O-] → COc1c(C2CC2)ccc([N+](=O)[O-])c1[N+](=O)[O-] + water, O | nitration of the aromatic ring with nitric acid | -1.001 |
| COc1c(C2CC2)cccc1[N+](=O)[O-] + hydrogen, [H][H] → COc1c(C(C)C)cccc1[N+](=O)[O-] | opening of the three-membered ring with hydrogen | -1.581 |